Geometry, calculated (isolated molecules, Å, at the energy minimum):

**C[S@](=O)/C=C/[C@@H](O)CC#N, C6H9NO2S**

Rotational constants (GHz): 3.227, 0.436, 0.422

19
C[S@](=O)/C=C/[C@@H](O)CC#N C6H9NO2S
C -0.48 -0.60 1.34
O 2.35 -0.87 -1.93
C 0.56 -0.53 0.27
H 2.28 1.70 -3.34
N -3.58 -1.22 2.66
C -2.82 -1.22 1.78
H 1.05 1.53 0.42
H 0.67 1.20 -2.73
H 1.53 2.59 -1.99
H -1.62 -2.16 0.34
H -2.13 -0.51 -0.06
O -0.69 0.69 1.87
H 0.80 -1.45 -0.26
H -0.14 -1.28 2.13
C 1.64 1.62 -2.46
C 1.20 0.58 -0.07
H -1.30 0.63 2.61
C -1.79 -1.16 0.75
S 2.45 0.48 -1.33

**C[S@](=O)/C=C\[C@H](O)CC#N, C6H9NO2S**

Rotational constants (GHz): 2.683, 0.577, 0.538

19
C[S@](=O)/C=C\[C@H](O)CC#N C6H9NO2S
H -2.02 -2.42 2.28
C 1.87 2.23 -1.65
C 1.03 0.20 -0.48
O 1.23 -0.46 0.75
H 1.63 2.06 0.42
H -1.05 -0.91 2.16
N 1.79 2.84 -2.63
H 2.95 1.11 -0.25
H 1.37 -0.44 -1.31
H -2.83 -0.88 1.88
S -1.62 -1.81 0.04
C 1.93 1.44 -0.42
H 0.87 -1.36 0.62
O -0.29 -2.47 -0.04
C -0.40 0.59 -0.74
H -2.48 0.29 -0.72
C -1.51 -0.12 -0.50
H -0.56 1.57 -1.18
C -1.91 -1.46 1.78

**C[S@](=O)/C=C\[C@@H](O)CC#N, C6H9NO2S**

Rotational constants (GHz): 2.301, 0.668, 0.635

19
C[S@](=O)/C=C\[C@@H](O)CC#N C6H9NO2S
H 2.23 -1.41 0.04
C 0.12 -0.32 -1.48
C 2.66 -0.92 -0.83
C -0.86 -0.56 -0.61
H 3.66 -0.56 -0.64
O 1.57 1.32 0.07
H -1.58 1.19 2.26
S 1.66 0.53 -1.20
H -0.84 1.84 0.79
N -3.88 1.33 0.11
C -0.91 -0.32 0.88
O 0.31 -0.48 1.55
H 0.89 0.24 1.24
H -0.01 -0.56 -2.53
H -1.76 -0.99 -1.03
C -2.83 1.24 0.59
H 2.65 -1.57 -1.70
C -1.51 1.07 1.18
H -1.59 -1.07 1.29